**Enthalpies of isomers (calculated, gas phase, 298.15 K, machine-learned potential, ±0.015 eV)**

C8H10ClN:

| isomer | enthalpy above the lowest of these (eV) |
| --- | --- |
| N[C@H](CCl)c1ccccc1 | 0.000 |
| NC[C@H](Cl)c1ccccc1 | 0.056 |
| ClCNCc1ccccc1 | 0.180 |

C2H7N3:

| isomer | enthalpy above the lowest of these (eV) |
| --- | --- |
| N=C(N)CN | 0.000 |
| NC/C=N\N | 1.292 |